Conformers, computed (isolated molecules, atoms numbered as in the SMILES, hydrogens last, ±0.4 kJ/mol)

CC(=O)Nc1nc(CN)c[nH]1

{"conformer": "1", "shape": "C1-C2-N4-C5 -179°; C2-N4-C5-N6 180°; N6-C7-C8-N9 60°; C7-C8-N9-H18 -56°; hydrogen bond N11-H···O3 2.05 Å", "delta_e_kj_per_mol": 0.0}
{"conformer": "2", "shape": "C1-C2-N4-C5 180°; C2-N4-C5-N6 180°; N6-C7-C8-N9 61°; C7-C8-N9-H18 -169°; hydrogen bond N11-H···O3 2.05 Å", "delta_e_kj_per_mol": 3.7}
{"conformer": "3", "shape": "C1-C2-N4-C5 -179°; C2-N4-C5-N6 180°; N6-C7-C8-N9 -73°; C7-C8-N9-H18 180°; hydrogen bond N11-H···O3 2.05 Å", "delta_e_kj_per_mol": 10.1}

CP(C)[C@]1(Br)N[C@H](N)CO1

{"conformer": "1", "shape": "C1-P2-C4-Br5 -68°; N6-C7-N8-H19 75°", "delta_e_kj_per_mol": 0.0}
{"conformer": "2", "shape": "C1-P2-C4-Br5 55°; N6-C7-N8-H19 75°", "delta_e_kj_per_mol": 4.9}
{"conformer": "3", "shape": "C1-P2-C4-Br5 -68°; N6-C7-N8-H19 -68°", "delta_e_kj_per_mol": 5.5}
{"conformer": "4", "shape": "C1-P2-C4-Br5 176°; N6-C7-N8-H19 -69°", "delta_e_kj_per_mol": 10.9}
{"conformer": "5", "shape": "C1-P2-C4-Br5 -52°; N6-C7-N8-H19 171°", "delta_e_kj_per_mol": 18.5}